## Computed conformers (gas phase, atoms numbered as in the SMILES, hydrogens last, ±0.004 eV)

### C=Cc1ccc([C@@H]2CO2)o1

conformer: shape | relative energy (eV)
1: C1-C2-C3-C4 178°; C5-C6-C7-C8 62° | 0.000
2: C1-C2-C3-C4 180°; C5-C6-C7-C8 -13° | 0.020
3: C1-C2-C3-C4 5°; C5-C6-C7-C8 61° | 0.059
4: C1-C2-C3-C4 -3°; C5-C6-C7-C8 -13° | 0.075

### CC#CC[P@@H]c1ccc(C)cc1

1: C3-C4-P5-C6 -48°; C4-P5-C6-C7 85° | 0.000
2: C3-C4-P5-C6 69°; C4-P5-C6-C7 -100° | 0.027
3: C3-C4-P5-C6 69°; C4-P5-C6-C7 82° | 0.027
4: C3-C4-P5-C6 -168°; C4-P5-C6-C7 74° | 0.032

### NC(=O)c1cnc2c(OCS)cc(COc3nn[nH]n3)cc2c1

1: H24-N1-C2-O3 9°; N1-C2-C4-C5 160°; C7-C8-O9-C10 46°; C8-O9-C10-S11 50°; O9-C10-S11-H29 -90° | 0.000
2: H24-N1-C2-O3 -159°; N1-C2-C4-C5 -159°; C7-C8-O9-C10 63°; C8-O9-C10-S11 63°; O9-C10-S11-H29 69° | 0.002
3: H24-N1-C2-O3 -9°; N1-C2-C4-C5 -159°; C7-C8-O9-C10 51°; C8-O9-C10-S11 53°; O9-C10-S11-H29 69° | 0.038
4: H24-N1-C2-O3 -9°; N1-C2-C4-C5 -161°; C7-C8-O9-C10 53°; C8-O9-C10-S11 -125°; O9-C10-S11-H29 73° | 0.044
5: H24-N1-C2-O3 9°; N1-C2-C4-C5 -17°; C7-C8-O9-C10 51°; C8-O9-C10-S11 50°; O9-C10-S11-H29 68° | 0.044